## Calculated conformers (isolated molecules, atoms numbered as in the SMILES, hydrogens last, ±0.1 kcal/mol)

### CN(C)[C@@H]1CC[C@@H]1Cl

conformer: shape | ΔE (kcal/mol)
1: C1-N2-C4-C5 -63° | 0.00
2: C1-N2-C4-C5 -60° | 2.10
3: C1-N2-C4-C5 42° | 2.43
4: C1-N2-C4-C5 -82° | 2.94

### COc1ccc(/C=C/OCC2CCC2)cc1

1: C1-O2-C3-C4 179°; C5-C6-C7-C8 22°; C7-C8-O9-C10 1°; C8-O9-C10-C11 179°; O9-C10-C11-C12 -53° | 0.00
2: C1-O2-C3-C4 179°; C5-C6-C7-C8 153°; C7-C8-O9-C10 -1°; C8-O9-C10-C11 -180°; O9-C10-C11-C12 -69° | 0.20
3: C1-O2-C3-C4 -1°; C5-C6-C7-C8 158°; C7-C8-O9-C10 -2°; C8-O9-C10-C11 -178°; O9-C10-C11-C12 -170° | 0.48
4: C1-O2-C3-C4 179°; C5-C6-C7-C8 148°; C7-C8-O9-C10 -3°; C8-O9-C10-C11 -179°; O9-C10-C11-C12 -52° | 0.95

### COc1ccc(/C=C\OCC2CCC2)cc1

1: C1-O2-C3-C4 180°; C5-C6-C7-C8 0°; C7-C8-O9-C10 176°; C8-O9-C10-C11 175°; O9-C10-C11-C12 53° | 0.00
2: C1-O2-C3-C4 0°; C5-C6-C7-C8 -177°; C7-C8-O9-C10 173°; C8-O9-C10-C11 176°; O9-C10-C11-C12 -54° | 0.01
3: C1-O2-C3-C4 180°; C5-C6-C7-C8 -179°; C7-C8-O9-C10 172°; C8-O9-C10-C11 178°; O9-C10-C11-C12 172° | 0.34
4: C1-O2-C3-C4 -2°; C5-C6-C7-C8 3°; C7-C8-O9-C10 177°; C8-O9-C10-C11 177°; O9-C10-C11-C12 -68° | 0.38
5: C1-O2-C3-C4 0°; C5-C6-C7-C8 2°; C7-C8-O9-C10 164°; C8-O9-C10-C11 -77°; O9-C10-C11-C12 -66° | 0.41

### CO[C@@H]1CCC[C@@H](S)O1

1: C1-O2-C3-C4 -172°; C6-C7-S8-H21 39°; O2 on C3 equatorial; S8 on C7 axial | 0.00
2: C1-O2-C3-C4 -173°; C6-C7-S8-H21 -63°; O2 on C3 equatorial; S8 on C7 axial | 1.20
3: C1-O2-C3-C4 -173°; C6-C7-S8-H21 53° | 1.92
4: C1-O2-C3-C4 -91°; C6-C7-S8-H21 -175°; O2 on C3 equatorial; S8 on C7 axial | 2.88
5: C1-O2-C3-C4 -172°; C6-C7-S8-H21 -55° | 3.94

### CO[C@@H]1CCC[C@H](S)O1

1: C1-O2-C3-C4 -174°; C6-C7-S8-H21 -55°; O2 on C3 equatorial; S8 on C7 equatorial | 0.00
2: C1-O2-C3-C4 -174°; C6-C7-S8-H21 173°; O2 on C3 equatorial; S8 on C7 equatorial | 0.29
3: C1-O2-C3-C4 -175°; C6-C7-S8-H21 61°; O2 on C3 equatorial; S8 on C7 equatorial | 1.83
4: C1-O2-C3-C4 60°; C6-C7-S8-H21 174°; O2 on C3 equatorial; S8 on C7 equatorial | 2.46
5: C1-O2-C3-C4 59°; C6-C7-S8-H21 51°; O2 on C3 equatorial; S8 on C7 equatorial | 4.32

### C1CN[C@@H]2C[C@@H]2SC1

1: differs in other angles | 0.00
2: differs in other angles | 0.50
3: differs in other angles | 4.53
4: differs in other angles | 5.96

19
C1CN[C@@H]2C[C@@H]2SC1 conformer 1, 0.00 kcal/mol
C -0.39 1.83 0.25
C 0.94 1.18 0.64
N 1.42 0.11 -0.24
C 0.88 -1.18 0.07
C 0.56 -2.13 -1.03
C -0.57 -1.56 -0.20
S -1.63 -0.38 -0.97
C -1.62 0.93 0.29
H -0.30 2.25 -0.75
H -0.56 2.67 0.93
H 1.70 1.96 0.67
H 0.87 0.77 1.65
H 1.25 0.34 -1.20
H 1.29 -1.60 0.97
H 0.64 -1.76 -2.04
H 0.80 -3.18 -0.90
H -1.04 -2.22 0.51
H -2.51 1.51 0.10
H -1.73 0.45 1.27

19
C1CN[C@@H]2C[C@@H]2SC1 conformer 2, 0.50 kcal/mol
C 0.14 0.08 -1.90
C 1.28 0.25 -0.90
N 1.15 -0.62 0.26
C 0.46 -0.02 1.36
C -0.37 -0.90 2.24
C -1.04 0.07 1.30
S -1.93 -0.55 -0.09
C -1.24 0.50 -1.40
H 0.10 -0.96 -2.21
H 0.37 0.68 -2.78
H 1.36 1.31 -0.60
H 2.21 -0.00 -1.41
H 2.05 -0.96 0.56
H 0.94 0.84 1.83
H -0.41 -1.94 1.95
H -0.41 -0.69 3.30
H -1.46 0.96 1.75
H -1.24 1.53 -1.04
H -1.96 0.43 -2.21

19
C1CN[C@@H]2C[C@@H]2SC1 conformer 3, 4.53 kcal/mol
C -0.96 -1.48 -0.24
C -1.36 -0.08 -0.72
N -1.19 1.01 0.23
C 0.09 1.60 0.45
C 1.28 1.31 -0.43
C 1.28 0.84 1.00
S 1.17 -0.87 1.50
C 0.51 -1.71 0.04
H -1.27 -2.19 -1.02
H -1.53 -1.72 0.66
H -0.83 0.17 -1.63
H -2.42 -0.11 -0.98
H -1.62 0.78 1.11
H 0.02 2.63 0.79
H 1.93 2.12 -0.69
H 1.17 0.56 -1.20
H 1.93 1.37 1.69
H 0.68 -2.76 0.27
H 1.13 -1.47 -0.82

19
C1CN[C@@H]2C[C@@H]2SC1 conformer 4, 5.96 kcal/mol
C -0.96 -1.05 -1.11
C -0.26 0.26 -1.46
N -0.54 1.35 -0.53
C 0.22 1.45 0.69
C 1.46 0.63 1.01
C 0.17 0.41 1.76
S -0.80 -1.08 1.71
C -0.41 -1.79 0.10
H -0.86 -1.71 -1.98
H -2.02 -0.85 -0.96
H -0.63 0.59 -2.43
H 0.82 0.08 -1.58
H -0.44 2.22 -1.02
H 0.23 2.46 1.05
H 1.75 -0.13 0.30
H 2.29 1.10 1.52
H 0.15 0.79 2.78
H -0.86 -2.78 0.15
H 0.67 -1.94 0.01